## Enthalpies of isomers (computed, gas phase, 298.15 K, ±3 kJ/mol)

### C9H14O4

isomer: ΔH relative to the lowest isomer listed (kJ/mol)
CC(=O)O[C@H]1CC[C@@H](CC(=O)O)C1: 0
O=C(CC1CCC1)C[C@H](O)C(=O)O: 135
COC(=O)[C@H]1CC[C@@H](OC(C)=O)C1: 41
COC(=O)COC(=O)/C=C/C(C)C: 118
C=C[C@H](OC(C)=O)OC(=O)CCC: 98
COC(=O)[C@H]1CCC[C@@H](C(=O)O)C1: 2

### C14H13ClN6O3

CN(/C=N/O)c1ccccc1CCOC(=O)c1nnn(C#N)c1Cl: 176
C#Cc1ccc(N(N)[C@H](Nc2cocn2)C(N)=O)c(Cl)c1C(N)=O: 0